Reaction enthalpies from bond strengths, calculated (gas phase, 298.15 K, bond dissociation enthalpies in kJ/mol, ±2 kJ/mol)

CC(=O)OC=CCCl + hydrogen bromide, Br -> ClCBr + vinyl acetate, C=COC(C)=O
Broken: C-C in CC(=O)OC=CCCl 424.8, Br-H in hydrogen bromide, Br 364.7
Formed: C-Br in ClCBr 270.5, C-H in vinyl acetate, C=COC(C)=O 477.4
ΔH = 789.5 - 747.9 = 41.6 kJ/mol

O=[N+]([O-])c1ccc(C=CCCl)cc1 + ammonia, N -> NC=CCCl + nitrobenzene, O=[N+]([O-])c1ccccc1
Broken: C-C in O=[N+]([O-])c1ccc(C=CCCl)cc1 492.3, N-H in ammonia, N 448.6
Formed: C-N in NC=CCCl 435.8, C-H in nitrobenzene, O=[N+]([O-])c1ccccc1 474.3
ΔH = 940.9 - 910.1 = 30.8 kJ/mol

OCCC=CCCl + methane, C -> CC(=CCCO)CCl + hydrogen, [H][H]
Broken: C-H in OCCC=CCCl 460.7, C-H in methane, C 438.0
Formed: C-C in CC(=CCCO)CCl 422.8, H-H in hydrogen, [H][H] 435.4
ΔH = 898.7 - 858.2 = 40.5 kJ/mol

COC(=O)C=CCO + methane, C -> CC=CCO + methyl formate, COC=O
Broken: C-C in COC(=O)C=CCO 444.6, C-H in methane, C 438.0
Formed: C-C in CC=CCO 426.3, C-H in methyl formate, COC=O 415.9
ΔH = 882.6 - 842.2 = 40.4 kJ/mol